# Proton affinities, calculated (isolated molecules, 298.15 K, ±0.02 eV)

## CC(O)C(O)C1CC1

{"ion_formed": "CC(O)C([OH2+])C1CC1", "atom": "O", "proton_affinity_ev": 8.705}
{"ion_formed": "CC([OH2+])C(O)C1CC1", "atom": "O", "proton_affinity_ev": 8.640}

## CC(C)(C)CNC(=O)OCS

{"ion_formed": "CC(C)(C)CNC(=[OH+])OCS", "atom": "O", "proton_affinity_ev": 9.064}
{"ion_formed": "CC(C)(C)CNC(=O)[OH+]CS", "atom": "O", "proton_affinity_ev": 7.937}

## O=C(CCF)OC(=O)CCc1ccccc1

{"ion_formed": "O=C(CCc1ccccc1)OC(=[OH+])CCF", "atom": "O", "proton_affinity_ev": 8.819}
{"ion_formed": "O=C(CCF)OC(=[OH+])CCc1ccccc1", "atom": "O", "proton_affinity_ev": 8.795}